**Computed bonds broken and formed (isolated molecules, 298.15 K, bond dissociation enthalpies in kcal/mol, from a machine-learned potential, ±0.5 kcal/mol)**

NCCOC(=O)CCF + chlorine, ClCl -> FCCl + NCCOC(=O)CCl; broken C-C in NCCOC(=O)CCF 87.9, Cl-Cl in chlorine, ClCl 57.8; formed C-Cl in FCCl 84.9, C-Cl in NCCOC(=O)CCl 76.4; ΔH 145.7 - 161.3 = -15.6 kcal/mol

CCCC=CCO + hydrogen peroxide, OO -> CCCC(O)=CCO + water, O; broken C-H in CCCC=CCO 108.2, O-O in hydrogen peroxide, OO 50.1; formed C-O in CCCC(O)=CCO 111.7, H-O in water, O 118.6; ΔH 158.3 - 230.3 = -72.0 kcal/mol

Clc1ccnnn1 + methane, C -> Cc1cnnnc1Cl + hydrogen, [H][H]; broken C-H in Clc1ccnnn1 112.9, C-H in methane, C 104.7; formed C-C in Cc1cnnnc1Cl 106.3, H-H in hydrogen, [H][H] 104.1; ΔH 217.6 - 210.4 = 7.2 kcal/mol

N#Cc1nc(N)co1 + chlorine, ClCl -> NCl + N#Cc1nc(Cl)co1; broken N-C in N#Cc1nc(N)co1 111.6, Cl-Cl in chlorine, ClCl 57.8; formed N-Cl in NCl 61.3, C-Cl in N#Cc1nc(Cl)co1 99.8; ΔH 169.4 - 161.1 = 8.3 kcal/mol

N#CC(N)CC(F)(F)F + hydrogen peroxide, OO -> OCC(F)(F)F + N#CC(N)O; broken C-C in N#CC(N)CC(F)(F)F 73.7, O-O in hydrogen peroxide, OO 50.1; formed C-O in OCC(F)(F)F 95.1, C-O in N#CC(N)O 80.5; ΔH 123.8 - 175.6 = -51.8 kcal/mol

C=CCC(C)(C)C=C + hydrogen peroxide, OO -> C=CCC(C)(O)C=C + methanol, CO; broken C-C in C=CCC(C)(C)C=C 73.5, O-O in hydrogen peroxide, OO 50.1; formed C-O in C=CCC(C)(O)C=C 82.1, C-O in methanol, CO 91.8; ΔH 123.6 - 173.9 = -50.3 kcal/mol